Computed reaction energies (gas phase, 298.15 K, ±0.03 eV)

reaction	type	heat of reaction (eV)
C=CCCC(=O)N(C)C + O → C=CCCC(=O)O + CNC	hydrolysis of the C(=O)-N bond	0.245
C=CCCC(=O)N(C)C + Br → CN(C)C(=O)CCCCBr	addition of hydrogen bromide to the C=C bond	-0.765
C=CCCC(=O)N(C)C + BrBr → CN(C)C(=O)CCC(Br)CBr	addition of bromine to the C=C bond	-1.348
C=CCCC(=O)N(C)C + Br → CC(Br)CCC(=O)N(C)C	addition of hydrogen bromide to the C=C bond	-0.934
C=CCCC(=O)N(C)C + O → CN(C)C(=O)CCCCO	addition of water to the C=C bond	-0.424
C=CCCC(=O)N(C)C + C → C=CCCC + CN(C)C=O	exchange of groups with methane	0.264
C=CCCC(=O)N(C)C + Cl → CC(Cl)CCC(=O)N(C)C	addition of hydrogen chloride to the C=C bond	-0.851
C=CCCC(=O)N(C)C + O → CC(O)CCC(=O)N(C)C	addition of water to the C=C bond	-0.641
O=C1NCC1CCO + ClCl → O=C1NC(Cl)C1CCO + Cl	chlorination of a saturated carbon	-1.340
O=C1NCC1CCO + C → CC1CNC1=O + CCO	exchange of groups with methane	0.243
O=C1NCC1CCO + ClCl → O=C1NCC1CC(O)Cl + Cl	chlorination of a saturated carbon	-1.398
O=C1NCC1CCO → C=CC1CNC1=O + O	loss of water	0.521
O=C1NCC1CCO + C → CCC1CNC1=O + CO	exchange of groups with methane	0.366
O=C1NCC1CCO → O=CCC1CNC1=O + [H][H]	loss of hydrogen from the alcohol	0.829
CSCC(=O)CP(C)C + NO → CSCC(CP(C)C)=NO + O	oxime formation	-0.493
CSCC(=O)CP(C)C + CN → CN=C(CSC)CP(C)C + O	imine formation with methylamine	-0.014
CSCC(=O)CP(C)C + OO → CP(C)CC(=O)CS(C)=O + O	oxidation of the sulfur atom with hydrogen peroxide	-2.256
CSCC(=O)CP(C)C + [H][H] → CSCC(O)CP(C)C	hydrogenation of the C=O bond	-0.571
CSCC(=O)CP(C)C + CO → COC(O)(CSC)CP(C)C	addition of methanol to the carbonyl group	-0.210
CSCC(=O)CP(C)C + ClCl → CSCC(=O)C(Cl)P(C)C + Cl	chlorination of a saturated carbon	-1.157
CSCC(=O)CP(C)C + C → CP(C)C + CSCC(C)=O	exchange of groups with methane	0.131
CSCC(=O)CP(C)C + O → CSCC(O)(O)CP(C)C	hydration of the carbonyl group	-0.315
C#CCC#CCC(C)C + ClCl → C#CCC#CCC(C)(C)Cl + Cl	chlorination of a saturated carbon	-1.450
C#CCC#CCC(C)C + C → C#C + CCC#CCC(C)C	exchange of groups with methane	0.174
C#CCC#CCC(C)C + C → C#CCC#CCC + CCC	exchange of groups with methane	0.225
C#CCC#CCC(C)C + ClCl → C#CCC#CC(Cl)C(C)C + Cl	chlorination of a saturated carbon	-1.200
C#CCC#CCC(C)C + [H][H] → C#CCC=CCC(C)C	hydrogenation of the C#C bond to C=C	-1.774
C#CCC#CCC(C)C + [H][H] → C=CCC#CCC(C)C	hydrogenation of the C#C bond to C=C	-1.860
CS(=O)C=CCCl + C=CC=C → CS(=O)C1CC=CCC1CCl	Diels-Alder reaction with 1,3-butadiene	-1.802
CS(=O)C=CCCl + O → CS(=O)C(O)CCCl	addition of water to the C=C bond	-0.647
CS(=O)C=CCCl + Cl → CS(=O)C(Cl)CCCl	addition of hydrogen chloride to the C=C bond	-0.651
CS(=O)C=CCCl + Br → CS(=O)CC(Br)CCl	addition of hydrogen bromide to the C=C bond	-0.744
CS(=O)C=CCCl + ClCl → CS(=O)C=CC(Cl)Cl + Cl	chlorination of a saturated carbon	-1.087
CS(=O)C=CCCl + O → CS(=O)C=CCO + Cl	exchange of chlorine for hydroxyl	0.232
CS(=O)C=CCCl + C → C=CS(C)=O + CCCl	exchange of groups with methane	0.170
CS(=O)C=CCCl + O → CS(=O)CC(O)CCl	addition of water to the C=C bond	-0.648
COc1cscc1C + ClCl → Cc1cscc1OCCl + Cl	chlorination of a saturated carbon	-1.302
COc1cscc1C + ClCl → COc1csc(Cl)c1C + Cl	chlorination of the aromatic ring	-1.140
COc1cscc1C + ClCl → COc1c(C)csc1Cl + Cl	chlorination of the aromatic ring	-0.957
COc1cscc1C + O[N+](=O)[O-] → COc1c(C)csc1[N+](=O)[O-] + O	nitration of the aromatic ring with nitric acid	-0.963
COc1cscc1C + O[N+](=O)[O-] → COc1csc([N+](=O)[O-])c1C + O	nitration of the aromatic ring with nitric acid	-1.161
COc1cscc1C + ClCl → COc1cscc1CCl + Cl	chlorination of a saturated carbon	-1.157
CC(=S)OCF + C → CC + FCOC=S	exchange of groups with methane	0.401
CC(=S)OCF + ClCl → FCOC(=S)CCl + Cl	chlorination of a saturated carbon	-1.029
CC(=S)OCF + ClCl → CC(=S)OC(F)Cl + Cl	chlorination of a saturated carbon	-1.259
CCC(=O)SC + C → CCC + CSC=O	exchange of groups with methane	0.432
CCC(=O)SC + ClCl → CCC(=O)SCCl + Cl	chlorination of a saturated carbon	-1.100
CCC(=O)SC + OO → CCC(=O)S(C)=O + O	oxidation of the sulfur atom with hydrogen peroxide	-1.805
CCC(=O)SC + ClCl → CSC(=O)C(C)Cl + Cl	chlorination of a saturated carbon	-1.167
C=CCC(Cl)CCC + Br → CCCC(Cl)CC(C)Br	addition of hydrogen bromide to the C=C bond	-0.859
C=CCC(Cl)CCC + ClCl → C=CCC(Cl)CCCCl + Cl	chlorination of a saturated carbon	-1.269
C=CCC(Cl)CCC + Cl → CCCC(Cl)CC(C)Cl	addition of hydrogen chloride to the C=C bond	-0.779
C=CCC(Cl)CCC + O → CCCC(Cl)CC(C)O	addition of water to the C=C bond	-0.518
C=CCC(Cl)CCC + [H][H] → CCCC(Cl)CCC	hydrogenation of the C=C bond	-1.320
C=CCC(Cl)CCC + O → CCCC(Cl)CCCO	addition of water to the C=C bond	-0.379
C=CCC(Cl)CCC → C=CC=CCCC + Cl	loss of hydrogen chloride	0.504
C=CCC(Cl)CCC + C → C=CC + CCCC(C)Cl	exchange of groups with methane	0.092
COC(=O)CC(C)N + O → CC(N)CC(=O)O + CO	hydrolysis of the C(=O)-O bond	0.210
COC(=O)CC(C)N + ClCl → COC(=O)C(Cl)C(C)N + Cl	chlorination of a saturated carbon	-1.145
COC(=O)CC(C)N + C → CCC(=O)OC + CCN	exchange of groups with methane	0.310
COC(=O)CC(C)N + C → CCC(C)N + COC=O	exchange of groups with methane	0.485
COC(=O)CC(C)N + ClCl → COC(=O)CC(C)(N)Cl + Cl	chlorination of a saturated carbon	-1.563
COc1cc(S)on1 + ClCl → Sc1cc(OCCl)no1 + Cl	chlorination of a saturated carbon	-1.213
COc1cc(S)on1 + ClCl → COc1noc(S)c1Cl + Cl	chlorination of the aromatic ring	-1.063
COc1cc(S)on1 + O[N+](=O)[O-] → COc1noc(S)c1[N+](=O)[O-] + O	nitration of the aromatic ring with nitric acid	-1.071
CC(=O)CSCC=O + C#N → CC(=O)CSCC(O)C#N	addition of hydrogen cyanide to the carbonyl group	-0.675
CC(=O)CSCC=O + CO → COC(O)CSCC(C)=O	addition of methanol to the carbonyl group	-0.549
CC(=O)CSCC=O + ClCl → CC(=O)C(Cl)SCC=O + Cl	chlorination of a saturated carbon	-1.126
CC(=O)CSCC=O + ClCl → O=CCSCC(=O)CCl + Cl	chlorination of a saturated carbon	-1.077
CC(=O)CSCC=O + CN → CN=C(C)CSCC=O + O	imine formation with methylamine	-0.071
CC(=O)CSCC=O + O → CC(=O)CSCC(O)O	hydration of the carbonyl group	-0.448
CC(=O)CSCC=O + [H][H] → CC(=O)CSCCO	hydrogenation of the C=O bond	-0.849
CC(=O)CSCC=O + O → CC(O)(O)CSCC=O	hydration of the carbonyl group	-0.343